Acidities (computed, isolated molecules, 298.15 K, machine-learned potential, ±2 kJ/mol)

N#CCC(CC(F)F)N=O:

ion formed,atom,deprotonation enthalpy (kJ/mol)
N#C[CH-]C(CC(F)F)N=O,C,1453.4

N#CCCC(C#N)N=O:

ion formed,atom,deprotonation enthalpy (kJ/mol)
N#CCC[C-](C#N)N=O,C,1298.8
N#C[CH-]CC(C#N)N=O,C,1478.3

N#CCCC(CN)N=O:

ion formed,atom,deprotonation enthalpy (kJ/mol)
N#C[CH-]CC(CN)N=O,C,1511.7

N#CCCC(N=O)Oc1ccccc1:

ion formed,atom,deprotonation enthalpy (kJ/mol)
N#C[CH-]CC(N=O)Oc1ccccc1,C,1508.4

N#CCCCN=O:

ion formed,atom,deprotonation enthalpy (kJ/mol)
N#C[CH-]CCN=O,C,1522.1

N#CCCN=O:

ion formed,atom,deprotonation enthalpy (kJ/mol)
N#C[CH-]CN=O,C,1491.3

NC(=O)C(Cc1ccccc1)N=O:

ion formed,atom,deprotonation enthalpy (kJ/mol)
NC(=O)[C-](Cc1ccccc1)N=O,C,1345.1
[NH-]C(=O)C(Cc1ccccc1)N=O,N,1458.0